**Conformers (computed, isolated molecules, atoms numbered as in the SMILES, hydrogens last, machine-learned potential, ±0.004 eV)**

ONCc1nnno1

conformer,shape,energy above the lowest (eV)
1,H9-O1-N2-C3 -124°; O1-N2-C3-C4 -58°; N2-C3-C4-N5 -43°,0.000
2,H9-O1-N2-C3 127°; O1-N2-C3-C4 -72°; N2-C3-C4-N5 144°,0.028
3,H9-O1-N2-C3 67°; O1-N2-C3-C4 -60°; N2-C3-C4-N5 2°; hydrogen bond O1-H···N5 2.15 Å,0.041
4,H9-O1-N2-C3 127°; O1-N2-C3-C4 163°; N2-C3-C4-N5 -30°,0.041

12
ONCc1nnno1 conformer 1, 0.000 eV
O -0.833 0.172 1.824
N -1.399 -0.572 0.734
C -0.286 -0.998 -0.091
C 0.538 0.144 -0.595
N 0.086 1.262 -1.067
N 1.223 1.966 -1.400
N 2.263 1.326 -1.153
O 1.857 0.071 -0.598
H -1.175 -0.288 2.593
H -1.919 0.132 0.217
H -0.696 -1.539 -0.944
H 0.343 -1.675 0.479

12
ONCc1nnno1 conformer 2, 0.028 eV
O 1.491 0.437 -1.391
N 0.941 1.253 -0.349
C 0.602 0.354 0.739
C -0.583 -0.476 0.387
N -0.782 -1.711 0.725
N -2.021 -2.003 0.195
N -2.514 -1.032 -0.410
O -1.580 0.042 -0.311
H 0.960 0.678 -2.153
H 1.724 1.820 -0.045
H 0.355 0.970 1.605
H 1.408 -0.331 1.008

12
ONCc1nnno1 conformer 3, 0.041 eV
O -0.210 1.196 1.838
N 0.710 0.132 1.643
C 1.098 0.057 0.253
C -0.038 -0.191 -0.690
N -1.289 -0.302 -0.365
N -1.931 -0.517 -1.568
N -1.140 -0.533 -2.526
O 0.175 -0.314 -1.986
H -1.017 0.945 1.364
H 0.233 -0.720 1.919
H 1.829 -0.744 0.142
H 1.582 0.992 -0.025

12
ONCc1nnno1 conformer 4, 0.041 eV
O 0.249 -2.161 1.530
N 0.534 -1.304 0.418
C -0.562 -0.348 0.371
C -0.156 0.808 -0.470
N 1.047 1.260 -0.635
N 0.878 2.349 -1.466
N -0.315 2.532 -1.769
O -1.072 1.505 -1.118
H 0.292 -3.036 1.140
H 1.375 -0.806 0.691
H -0.828 0.021 1.367
H -1.442 -0.821 -0.059

CN(/C=C\c1cccs1)COC(F)(F)F

conformer,shape,energy above the lowest (eV)
1,C1-N2-C3-C4 -160°; C3-C4-C5-C6 15°; C1-N2-C10-O11 -63°; N2-C10-O11-C12 -156°; C10-O11-C12-F13 -56°,0.000
2,C1-N2-C3-C4 -9°; C3-C4-C5-C6 -56°; C1-N2-C10-O11 76°; N2-C10-O11-C12 -168°; C10-O11-C12-F13 63°,0.002
3,C1-N2-C3-C4 -36°; C3-C4-C5-C6 -46°; C1-N2-C10-O11 -68°; N2-C10-O11-C12 178°; C10-O11-C12-F13 -61°,0.013
4,C1-N2-C3-C4 -162°; C3-C4-C5-C6 -77°; C1-N2-C10-O11 72°; N2-C10-O11-C12 -169°; C10-O11-C12-F13 65°,0.043

CC(=O)N/C=C/N(C)CP(C)C

conformer,shape,energy above the lowest (eV)
1,C1-C2-N4-C5 179°; C2-N4-C5-C6 180°; C5-C6-N7-C8 7°; C6-N7-C9-P10 65°; N7-C9-P10-C11 176°,0.000
2,C1-C2-N4-C5 178°; C2-N4-C5-C6 19°; C5-C6-N7-C8 5°; C6-N7-C9-P10 -72°; N7-C9-P10-C11 87°,0.011
3,C1-C2-N4-C5 179°; C2-N4-C5-C6 180°; C5-C6-N7-C8 -8°; C6-N7-C9-P10 -112°; N7-C9-P10-C11 -48°,0.050
4,C1-C2-N4-C5 -177°; C2-N4-C5-C6 -175°; C5-C6-N7-C8 152°; C6-N7-C9-P10 -103°; N7-C9-P10-C11 -53°,0.056
5,C1-C2-N4-C5 -180°; C2-N4-C5-C6 178°; C5-C6-N7-C8 -159°; C6-N7-C9-P10 123°; N7-C9-P10-C11 -174°,0.080

CC(=O)N/C=C\N(C)CP(C)C

conformer,shape,energy above the lowest (eV)
1,C1-C2-N4-C5 175°; C2-N4-C5-C6 179°; C5-C6-N7-C8 146°; C6-N7-C9-P10 163°; N7-C9-P10-C11 -72°,0.000
2,C1-C2-N4-C5 -180°; C2-N4-C5-C6 -178°; C5-C6-N7-C8 -145°; C6-N7-C9-P10 -162°; N7-C9-P10-C11 73°,0.005
3,C1-C2-N4-C5 176°; C2-N4-C5-C6 177°; C5-C6-N7-C8 168°; C6-N7-C9-P10 118°; N7-C9-P10-C11 72°,0.012
4,C1-C2-N4-C5 178°; C2-N4-C5-C6 -180°; C5-C6-N7-C8 -104°; C6-N7-C9-P10 -68°; N7-C9-P10-C11 -175°,0.036
5,C1-C2-N4-C5 178°; C2-N4-C5-C6 180°; C5-C6-N7-C8 -89°; C6-N7-C9-P10 -95°; N7-C9-P10-C11 -54°,0.066

COc1ccc(-c2cccc(CN(C)C)c2)cc1

conformer,shape,energy above the lowest (eV)
1,C1-O2-C3-C4 2°; C5-C6-C7-C8 38°; C10-C11-C12-N13 133°; C11-C12-N13-C14 170°,0.000
2,C1-O2-C3-C4 -1°; C5-C6-C7-C8 143°; C10-C11-C12-N13 135°; C11-C12-N13-C14 171°,0.004
3,C1-O2-C3-C4 0°; C5-C6-C7-C8 -38°; C10-C11-C12-N13 -53°; C11-C12-N13-C14 172°,0.004
4,C1-O2-C3-C4 -1°; C5-C6-C7-C8 -143°; C10-C11-C12-N13 -126°; C11-C12-N13-C14 65°,0.006
5,C1-O2-C3-C4 1°; C5-C6-C7-C8 41°; C10-C11-C12-N13 -129°; C11-C12-N13-C14 -173°,0.009

Nc1ccc(C2=C[C@H]2CCl)cc1

conformer,shape,energy above the lowest (eV)
1,H13-N1-C2-C3 158°; C4-C5-C6-C7 2°; C7-C8-C9-Cl10 151°,0.000
2,H13-N1-C2-C3 26°; C4-C5-C6-C7 0°; C7-C8-C9-Cl10 -83°,0.033
3,H13-N1-C2-C3 -158°; C4-C5-C6-C7 0°; C7-C8-C9-Cl10 33°,0.078
4,H13-N1-C2-C3 26°; C4-C5-C6-C7 1°; C7-C8-C9-Cl10 32°,0.081